Calculated effects of one substituent (isolated molecules, 298.15 K, from a machine-learned potential, ±2 kJ/mol)

Bond dissociation enthalpy

substituent: molecule | product | bond dissociation enthalpy (kJ/mol)
hydroxy: CCCOC(=O)C(O)O | CC[CH]OC(=O)C(O)O + [H] | 411
aminomethyl: CCCOC(=O)C(O)CN | CC[CH]OC(=O)C(O)CN + [H] | 412
tert-butyl: CCCOC(=O)C(O)C(C)(C)C | CC[CH]OC(=O)C(O)C(C)(C)C + [H] | 412
ethyl: CCCOC(=O)C(O)CC | CC[CH]OC(=O)C(O)CC + [H] | 413
isopropyl: CCCOC(=O)C(O)C(C)C | CC[CH]OC(=O)C(O)C(C)C + [H] | 413
H: CCCOC(=O)CO | CC[CH]OC(=O)CO + [H] | 413
amino: CCCOC(=O)C(N)O | CC[CH]OC(=O)C(N)O + [H] | 413
methylthio: CCCOC(=O)C(O)SC | CC[CH]OC(=O)C(O)SC + [H] | 413
methyl: CCCOC(=O)C(C)O | CC[CH]OC(=O)C(C)O + [H] | 413
acetamido: CCCOC(=O)C(O)NC(C)=O | CC[CH]OC(=O)C(O)NC(C)=O + [H] | 413
phenyl: CCCOC(=O)C(O)c1ccccc1 | CC[CH]OC(=O)C(O)c1ccccc1 + [H] | 413
cyclopropyl: CCCOC(=O)C(O)C1CC1 | CC[CH]OC(=O)C(O)C1CC1 + [H] | 413
methoxy: CCCOC(=O)C(O)OC | CC[CH]OC(=O)C(O)OC + [H] | 414
bromo: CCCOC(=O)C(O)Br | CC[CH]OC(=O)C(O)Br + [H] | 414
fluoro: CCCOC(=O)C(O)F | CC[CH]OC(=O)C(O)F + [H] | 414
dimethylamino: CCCOC(=O)C(O)N(C)C | CC[CH]OC(=O)C(O)N(C)C + [H] | 414
acetyl: CCCOC(=O)C(O)C(C)=O | CC[CH]OC(=O)C(O)C(C)=O + [H] | 414
mercapto: CCCOC(=O)C(O)S | CC[CH]OC(=O)C(O)S + [H] | 414
formyl: CCCOC(=O)C(O)C=O | CC[CH]OC(=O)C(O)C=O + [H] | 414
benzyl: CCCOC(=O)C(O)Cc1ccccc1 | CC[CH]OC(=O)C(O)Cc1ccccc1 + [H] | 414
methoxycarbonyl: CCCOC(=O)C(O)C(=O)OC | CC[CH]OC(=O)C(O)C(=O)OC + [H] | 414
ethynyl: C#CC(O)C(=O)OCCC | C#CC(O)C(=O)O[CH]CC + [H] | 415
chloro: CCCOC(=O)C(O)Cl | CC[CH]OC(=O)C(O)Cl + [H] | 415
carbamoyl: CCCOC(=O)C(O)C(N)=O | CC[CH]OC(=O)C(O)C(N)=O + [H] | 415
hydroxymethyl: CCCOC(=O)C(O)CO | CC[CH]OC(=O)C(O)CO + [H] | 415
carboxy: CCCOC(=O)C(O)C(=O)O | CC[CH]OC(=O)C(O)C(=O)O + [H] | 415
acetoxy: CCCOC(=O)C(O)OC(C)=O | CC[CH]OC(=O)C(O)OC(C)=O + [H] | 415
trifluoromethyl: CCCOC(=O)C(O)C(F)(F)F | CC[CH]OC(=O)C(O)C(F)(F)F + [H] | 415
methylsulfonyl: CCCOC(=O)C(O)S(C)(=O)=O | CC[CH]OC(=O)C(O)S(C)(=O)=O + [H] | 415
vinyl: C=CC(O)C(=O)OCCC | C=CC(O)C(=O)O[CH]CC + [H] | 416
nitro: CCCOC(=O)C(O)[N+](=O)[O-] | CC[CH]OC(=O)C(O)[N+](=O)[O-] + [H] | 416
cyano: CCCOC(=O)C(O)C#N | CC[CH]OC(=O)C(O)C#N + [H] | 417

substituent: molecule | product | bond dissociation enthalpy (kJ/mol)
acetyl: COC(O)(CN(C)C)C(C)=O | CO[C](O)C(C)=O + [CH2]N(C)C | 265
propynyl: CC#CC(O)(CN(C)C)OC | CC#C[C](O)OC + [CH2]N(C)C | 309
carboxy: COC(O)(CN(C)C)C(=O)O | CO[C](O)C(=O)O + [CH2]N(C)C | 316
aminomethyl: COC(O)(CN)CN(C)C | CO[C](O)CN + [CH2]N(C)C | 331
2-oxopropyl: COC(O)(CC(C)=O)CN(C)C | CO[C](O)CC(C)=O + [CH2]N(C)C | 335
H: COC(O)CN(C)C | CO[CH]O + [CH2]N(C)C | 346

Imine formation with methylamine with CN

substituent: molecule | product | reaction enthalpy (kJ/mol)
fluoro: O=CC(F)CO | CN=CC(F)CO + O | -34
4-pyridyl: O=CC(CO)c1ccncc1 | CN=CC(CO)c1ccncc1 + O | -29
carboxymethyl: O=CC(CO)CC(=O)O | CN=CC(CO)CC(=O)O + O | -28
methyl: CC(C=O)CO | CN=CC(C)CO + O | -27
chloro: O=CC(Cl)CO | CN=CC(Cl)CO + O | -26
dimethylamino: CN(C)C(C=O)CO | CN=CC(CO)N(C)C + O | -26
H: O=CCCO | CN=CCCO + O | -25
2-hydroxyethyl: O=CC(CO)CCO | CN=CC(CO)CCO + O | -23